## Conformers of C[C@@H](CCOc1cnoc1)[C@H]1C[C@@H](CN)CS1 (calculated, isolated molecules, atoms numbered as in the SMILES, hydrogens last, ±0.4 kJ/mol)

conformer: shape | relative energy (kJ/mol)
- 1: C1-C2-C3-C4 -66°; C2-C3-C4-O5 -177°; C3-C4-O5-C6 -179°; C4-O5-C6-C7 178°; C1-C2-C11-C12 57° | 0.0
- 2: C1-C2-C3-C4 79°; C2-C3-C4-O5 -64°; C3-C4-O5-C6 177°; C4-O5-C6-C7 -180°; C1-C2-C11-C12 60° | 0.0
- 3: C1-C2-C3-C4 -60°; C2-C3-C4-O5 -59°; C3-C4-O5-C6 -179°; C4-O5-C6-C7 180°; C1-C2-C11-C12 -54° | 1.2
- 4: C1-C2-C3-C4 -60°; C2-C3-C4-O5 82°; C3-C4-O5-C6 -180°; C4-O5-C6-C7 179°; C1-C2-C11-C12 58° | 1.5
- 5: C1-C2-C3-C4 -176°; C2-C3-C4-O5 -84°; C3-C4-O5-C6 177°; C4-O5-C6-C7 180°; C1-C2-C11-C12 -57° | 3.8